# Computed conformers (gas phase, atoms numbered as in the SMILES, hydrogens last, ±0.4 kJ/mol)

## C=C(C)[C@H]1N[C@@H]1C1CCC1

{"conformer": "1", "shape": "C1-C2-C4-N5 8°; N5-C6-C7-C8 88°", "energy_above_the_lowest_kj_per_mol": 0.0}
{"conformer": "2", "shape": "C1-C2-C4-N5 6°; N5-C6-C7-C8 -43°", "energy_above_the_lowest_kj_per_mol": 0.6}
{"conformer": "3", "shape": "C1-C2-C4-N5 -101°; N5-C6-C7-C8 -39°", "energy_above_the_lowest_kj_per_mol": 1.4}
{"conformer": "4", "shape": "C1-C2-C4-N5 7°; N5-C6-C7-C8 -146°", "energy_above_the_lowest_kj_per_mol": 1.8}
{"conformer": "5", "shape": "C1-C2-C4-N5 -111°; N5-C6-C7-C8 83°", "energy_above_the_lowest_kj_per_mol": 5.0}

## C#CC/C=C/C(=O)CSC

{"conformer": "1", "shape": "C2-C3-C4-C5 -1°; C4-C5-C6-O7 4°; C5-C6-C8-S9 -74°; C6-C8-S9-C10 -66°", "energy_above_the_lowest_kj_per_mol": 0.0}
{"conformer": "2", "shape": "C2-C3-C4-C5 -3°; C4-C5-C6-O7 175°; C5-C6-C8-S9 81°; C6-C8-S9-C10 64°", "energy_above_the_lowest_kj_per_mol": 3.6}
{"conformer": "3", "shape": "C2-C3-C4-C5 122°; C4-C5-C6-O7 -8°; C5-C6-C8-S9 73°; C6-C8-S9-C10 65°", "energy_above_the_lowest_kj_per_mol": 4.5}
{"conformer": "4", "shape": "C2-C3-C4-C5 -124°; C4-C5-C6-O7 -2°; C5-C6-C8-S9 72°; C6-C8-S9-C10 64°", "energy_above_the_lowest_kj_per_mol": 4.6}
{"conformer": "5", "shape": "C2-C3-C4-C5 -125°; C4-C5-C6-O7 177°; C5-C6-C8-S9 82°; C6-C8-S9-C10 66°", "energy_above_the_lowest_kj_per_mol": 5.6}

## COC(=O)c1cc(C)on1

{"conformer": "1", "shape": "C1-O2-C3-O4 0°; O2-C3-C5-C6 180°", "energy_above_the_lowest_kj_per_mol": 0.0}
{"conformer": "2", "shape": "C1-O2-C3-O4 0°; O2-C3-C5-C6 -1°", "energy_above_the_lowest_kj_per_mol": 4.9}
{"conformer": "3", "shape": "C1-O2-C3-O4 -175°; O2-C3-C5-C6 -165°", "energy_above_the_lowest_kj_per_mol": 29.3}

17
COC(=O)c1cc(C)on1 conformer 1, 0.0 kJ/mol
C 0.839 3.553 0.781
O 1.017 2.142 0.604
C -0.084 1.499 0.225
O -1.157 2.018 0.039
C 0.129 0.044 0.044
C -0.863 -0.888 -0.353
C -0.197 -2.067 -0.382
C -0.579 -3.461 -0.707
O 1.092 -1.865 -0.029
N 1.295 -0.523 0.240
H 0.530 4.013 -0.153
H 1.807 3.926 1.093
H 0.087 3.745 1.541
H -1.894 -0.689 -0.577
H 0.013 -3.833 -1.541
H -0.407 -4.113 0.148
H -1.630 -3.502 -0.975

17
COC(=O)c1cc(C)on1 conformer 2, 4.9 kJ/mol
C 1.242 2.996 1.322
O 0.782 1.825 0.634
C 0.234 0.901 1.439
O 0.124 1.015 2.628
C -0.210 -0.269 0.640
C -0.124 -0.470 -0.763
C -0.676 -1.694 -0.943
C -0.925 -2.553 -2.124
O -1.062 -2.191 0.251
N -0.766 -1.286 1.252
H 0.417 3.470 1.846
H 2.015 2.731 2.038
H 1.636 3.648 0.552
H 0.282 0.196 -1.502
H -1.988 -2.771 -2.219
H -0.587 -2.050 -3.025
H -0.393 -3.498 -2.027

17
COC(=O)c1cc(C)on1 conformer 3, 29.3 kJ/mol
C 0.176 -2.979 0.905
O -0.536 -2.826 -0.330
C -0.752 -1.641 -0.902
O -1.439 -1.569 -1.888
C -0.163 -0.382 -0.352
C -0.606 0.909 -0.741
C 0.223 1.748 -0.077
C 0.354 3.221 -0.001
O 1.104 1.027 0.652
N 0.854 -0.322 0.475
H -0.202 -2.300 1.663
H 1.238 -2.808 0.761
H -0.007 -4.006 1.199
H -1.407 1.142 -1.417
H 0.266 3.561 1.030
H 1.323 3.538 -0.381
H -0.426 3.688 -0.594

## C=C[C@H](OC(F)(F)F)S/C=C/CC#N

{"conformer": "1", "shape": "C1-C2-C3-O4 2°; C2-C3-O4-C5 138°; C3-O4-C5-F6 177°; C2-C3-S9-C10 54°; C3-S9-C10-C11 -168°", "energy_above_the_lowest_kj_per_mol": 0.0}
{"conformer": "2", "shape": "C1-C2-C3-O4 4°; C2-C3-O4-C5 112°; C3-O4-C5-F6 63°; C2-C3-S9-C10 -165°; C3-S9-C10-C11 -138°", "energy_above_the_lowest_kj_per_mol": 0.7}
{"conformer": "3", "shape": "C1-C2-C3-O4 -2°; C2-C3-O4-C5 137°; C3-O4-C5-F6 177°; C2-C3-S9-C10 54°; C3-S9-C10-C11 -146°", "energy_above_the_lowest_kj_per_mol": 2.4}
{"conformer": "4", "shape": "C1-C2-C3-O4 7°; C2-C3-O4-C5 105°; C3-O4-C5-F6 -55°; C2-C3-S9-C10 -167°; C3-S9-C10-C11 142°", "energy_above_the_lowest_kj_per_mol": 4.4}
{"conformer": "5", "shape": "C1-C2-C3-O4 -128°; C2-C3-O4-C5 103°; C3-O4-C5-F6 64°; C2-C3-S9-C10 -178°; C3-S9-C10-C11 140°", "energy_above_the_lowest_kj_per_mol": 5.8}